Relaxed molecules, calculated positions (Å). Atoms in the order of the SMILES, hydrogens last

**CN(C)C[C@H](Br)CO**

Angles: C1–N2–C3 110°, C1–N2–C4 110°, C3–N2–C4 111°, N2–C4–C5 112°, C4–C5–Br6 107°, C4–C5–C7 113°, Br6–C5–C7 108°, C5–C7–O8 111°

atom x y z
C1 0.651 1.079 1.811
N2 -0.097 0.465 0.723
C3 -1.361 -0.056 1.231
C4 0.704 -0.602 0.118
C5 0.158 -1.042 -1.233
Br6 1.344 -2.435 -1.909
C7 0.104 0.082 -2.255
O8 -0.876 1.033 -1.902
H9 1.571 1.516 1.426
H10 0.909 0.353 2.593
H11 0.053 1.870 2.259
H12 -1.960 -0.456 0.415
H13 -1.204 -0.846 1.978
H14 -1.921 0.753 1.694
H15 1.713 -0.216 -0.041
H16 0.782 -1.468 0.791
H17 -0.815 -1.519 -1.148
H18 1.099 0.533 -2.338
H19 -0.167 -0.316 -3.230
H20 -0.685 1.272 -0.981

**C=C/C=C(/CO)C(=O)c1ccc(C(F)(F)F)cc1**

Angles: C1–C2–C3 122°, C2–C3–C4 128°, C3–C4–C5 121°, C3–C4–C7 125°, C5–C4–C7 114°, C4–C5–O6 112°, C4–C7–O8 119°, C4–C7–C9 121°, O8–C7–C9 120°, C7–C9–C10 122°, C7–C9–C18 118°, C10–C9–C18 120°, C9–C10–C11 120°, C10–C11–C12 119°, C11–C12–C13 121°, C11–C12–C17 121°, C13–C12–C17 118°, C12–C13–F14 112°, C12–C13–F15 111°, C12–C13–F16 111°, F14–C13–F15 107°, F14–C13–F16 107°, F15–C13–F16 107°, C12–C17–C18 120°, C9–C18–C17 120°

atom x y z
C1 3.045 1.916 -0.731
C2 2.021 1.067 -0.891
C3 2.234 -0.342 -1.169
C4 1.307 -1.304 -1.341
C5 1.701 -2.688 -1.795
O6 1.445 -2.886 -3.173
C7 -0.166 -1.091 -1.277
O8 -0.874 -1.600 -2.135
C9 -0.796 -0.341 -0.151
C10 -0.160 -0.190 1.078
C11 -0.805 0.462 2.123
C12 -2.080 0.973 1.925
C13 -2.806 1.677 3.036
F14 -2.026 1.892 4.096
F15 -3.861 0.967 3.455
F16 -3.275 2.865 2.635
C17 -2.726 0.826 0.698
C18 -2.089 0.160 -0.333
H19 2.881 2.966 -0.542
H20 4.069 1.572 -0.792
H21 1.008 1.441 -0.834
H22 3.271 -0.634 -1.306
H23 1.174 -3.438 -1.197
H24 2.771 -2.827 -1.650
H25 0.513 -2.681 -3.302
H26 0.836 -0.583 1.222
H27 -0.319 0.575 3.080
H28 -3.719 1.229 0.560
H29 -2.573 0.016 -1.288